Conformers (calculated, gas phase, atoms numbered as in the SMILES, hydrogens last, machine-learned potential, ±0.4 kJ/mol):

O=C1OC[C@@H](CO)[C@H]1c1ccco1

| conformer | shape | relative energy (kJ/mol) |
| --- | --- | --- |
| 1 | C4-C5-C6-O7 -178°; C5-C6-O7-H19 -77°; C5-C8-C9-C10 101° | 0.0 |
| 2 | C4-C5-C6-O7 -64°; C5-C6-O7-H19 180°; C5-C8-C9-C10 116° | 0.2 |
| 3 | C4-C5-C6-O7 -63°; C5-C6-O7-H19 -78°; C5-C8-C9-C10 118° | 2.7 |
| 4 | C4-C5-C6-O7 -61°; C5-C6-O7-H19 179°; C5-C8-C9-C10 99° | 4.9 |
| 5 | C4-C5-C6-O7 48°; C5-C6-O7-H19 81°; C5-C8-C9-C10 103° | 5.1 |

O=C1OC[C@@H](Cc2ccccc2)[C@@H]1C(F)(F)F

| conformer | shape | relative energy (kJ/mol) |
| --- | --- | --- |
| 1 | C4-C5-C6-C7 66°; C5-C6-C7-C8 88°; C5-C13-C14-F15 -62° | 0.0 |
| 2 | C4-C5-C6-C7 176°; C5-C6-C7-C8 70°; C5-C13-C14-F15 -56° | 0.1 |
| 3 | C4-C5-C6-C7 -61°; C5-C6-C7-C8 103°; C5-C13-C14-F15 55° | 0.3 |
| 4 | C4-C5-C6-C7 62°; C5-C6-C7-C8 -86°; C5-C13-C14-F15 -177° | 5.5 |

O=C1OC[C@@H](Cc2ccccc2)[C@H]1C(F)(F)F

| conformer | shape | relative energy (kJ/mol) |
| --- | --- | --- |
| 1 | C4-C5-C6-C7 -65°; C5-C6-C7-C8 106°; C5-C13-C14-F15 -50° | 0.0 |
| 2 | C4-C5-C6-C7 -166°; C5-C6-C7-C8 -121°; C5-C13-C14-F15 50° | 6.3 |
| 3 | C4-C5-C6-C7 -163°; C5-C6-C7-C8 56°; C5-C13-C14-F15 -52° | 13.6 |
| 4 | C4-C5-C6-C7 32°; C5-C6-C7-C8 83°; C5-C13-C14-F15 -166° | 14.5 |
| 5 | C4-C5-C6-C7 29°; C5-C6-C7-C8 105°; C5-C13-C14-F15 -68° | 20.5 |

O=C1OC[C@@H](Cc2ccccc2)[C@@H]1CCl

| conformer | shape | relative energy (kJ/mol) |
| --- | --- | --- |
| 1 | C4-C5-C6-C7 177°; C5-C6-C7-C8 65°; C5-C13-C14-Cl15 -53° | 0.0 |
| 2 | C4-C5-C6-C7 -60°; C5-C6-C7-C8 102°; C5-C13-C14-Cl15 68° | 2.8 |
| 3 | C4-C5-C6-C7 61°; C5-C6-C7-C8 87°; C5-C13-C14-Cl15 70° | 3.2 |
| 4 | C4-C5-C6-C7 -67°; C5-C6-C7-C8 107°; C5-C13-C14-Cl15 -56° | 6.6 |
| 5 | C4-C5-C6-C7 61°; C5-C6-C7-C8 91°; C5-C13-C14-Cl15 69° | 11.2 |